Calculated conformers of CC(C)(C)[C@H]1CCC[C@@H]1C(=O)O (isolated molecules, atoms numbered as in the SMILES, hydrogens last, machine-learned potential, ±0.004 eV)

conformer: shape | ΔE (eV)
1: C1-C2-C5-C6 66°; C8-C9-C10-O11 -82°; C9-C10-O12-H30 -177° | 0.000
2: C1-C2-C5-C6 -61°; C8-C9-C10-O11 -99°; C9-C10-O12-H30 2° | 0.208